Calculated reaction energies (isolated molecules, 298.15 K, ±3 kJ/mol):

| reaction | type | reaction enthalpy (kJ/mol) | ΔG (kJ/mol) |
| --- | --- | --- | --- |
| CCOC(=O)O + methylamine (CN) → CCOC(=O)NC + water (O) | reverse of the hydrolysis of the C(=O)-N bond | -35.7 | -33.9 |
| ethanol (CCO) + CNC(=O)O → CCOC(=O)NC + water (O) | reverse of the hydrolysis of the C(=O)-O bond | -16.6 | -10.7 |
| CNC(=O)OCCCl + hydrogen chloride (Cl) → CCOC(=O)NC + chlorine (ClCl) | reverse of the chlorination of a saturated carbon | 115.1 | 112.6 |
| CNC(=O)OC(C)Cl + hydrogen chloride (Cl) → CCOC(=O)NC + chlorine (ClCl) | reverse of the chlorination of a saturated carbon | 131.8 | 129.9 |
| ethane (CC) + CNC(=O)OC → CCOC(=O)NC + methane (C) | reverse of the exchange of groups with methane | -23.5 | -19.0 |
| CCOC(=O)NCN + hydrogen bromide (Br) → CCOC(=O)NCBr + ammonia (N) | reverse of the exchange of bromine for amino | -8.4 | -9.8 |
| ethane (CC) + COC(=O)NCBr → CCOC(=O)NCBr + methane (C) | reverse of the exchange of groups with methane | -24.1 | -19.2 |
| ethanol (CCO) + O=C(O)NCBr → CCOC(=O)NCBr + water (O) | reverse of the hydrolysis of the C(=O)-O bond | -20.1 | -13.3 |
| CCOC(=O)NCCl + hydrogen bromide (Br) → CCOC(=O)NCBr + hydrogen chloride (Cl) | reverse of the exchange of bromine for chlorine | -9.0 | -8.2 |
| CCOC(=O)O + NCBr → CCOC(=O)NCBr + water (O) | reverse of the hydrolysis of the C(=O)-N bond | -19.2 | -12.8 |
| CC(Cl)OC(=O)NCBr + hydrogen chloride (Cl) → CCOC(=O)NCBr + chlorine (ClCl) | reverse of the chlorination of a saturated carbon | 123.3 | 119.3 |
| CCOC(=O)NC(Cl)Br + hydrogen chloride (Cl) → CCOC(=O)NCBr + chlorine (ClCl) | reverse of the chlorination of a saturated carbon | 103.3 | 100.7 |
| ethanol (CCO) + O=C(O)CNC(=O)O → CCOC(=O)NCC(=O)O + water (O) | reverse of the hydrolysis of the C(=O)-O bond | -17.3 | -11.3 |
| CCOC(=O)NCC(=O)OC + water (O) → CCOC(=O)NCC(=O)O + methanol (CO) | reverse of the esterification with methanol | 21.7 | 16.4 |
| O=C(O)CNC(=O)OCCCl + hydrogen chloride (Cl) → CCOC(=O)NCC(=O)O + chlorine (ClCl) | reverse of the chlorination of a saturated carbon | 113.8 | 111.1 |
| CCOC(=O)NCC(=O)NC + water (O) → CCOC(=O)NCC(=O)O + methylamine (CN) | reverse of the condensation of the acid with methylamine | 34.1 | 29.5 |
| CCOC(=O)O + glycine (NCC(=O)O) → CCOC(=O)NCC(=O)O + water (O) | reverse of the hydrolysis of the C(=O)-N bond | -30.5 | -24.1 |
| CCOC(=O)NC + carbon dioxide (O=C=O) → CCOC(=O)NCC(=O)O | reverse of the loss of carbon dioxide | 25.4 | 71.8 |
| CC(Cl)OC(=O)NCC(=O)O + hydrogen chloride (Cl) → CCOC(=O)NCC(=O)O + chlorine (ClCl) | reverse of the chlorination of a saturated carbon | 131.0 | 127.2 |
| CCNC(=O)OCC + formic acid (O=CO) → CCOC(=O)NCC(=O)O + methane (C) | reverse of the exchange of groups with methane | -34.9 | -27.0 |
| CCNC(=O)OCC + fluoroform (FC(F)F) → CCOC(=O)NCC(F)(F)F + methane (C) | reverse of the exchange of groups with methane | -30.4 | -21.5 |
| ethanol (CCO) + O=C(O)NCC(F)(F)F → CCOC(=O)NCC(F)(F)F + water (O) | reverse of the hydrolysis of the C(=O)-O bond | -18.9 | -11.4 |
| O=C(NCC(F)(F)F)OCCCl + hydrogen chloride (Cl) → CCOC(=O)NCC(F)(F)F + chlorine (ClCl) | reverse of the chlorination of a saturated carbon | 113.1 | 109.7 |
| CCOC(=O)O + NCC(F)(F)F → CCOC(=O)NCC(F)(F)F + water (O) | reverse of the hydrolysis of the C(=O)-N bond | -24.5 | -18.1 |
| CC(F)(F)F + CCOC(=O)NC → CCOC(=O)NCC(F)(F)F + methane (C) | reverse of the exchange of groups with methane | -4.6 | 5.5 |
| CCOC(=O)NC(Cl)C(F)(F)F + hydrogen chloride (Cl) → CCOC(=O)NCC(F)(F)F + chlorine (ClCl) | reverse of the chlorination of a saturated carbon | 110.1 | 107.8 |
| CCOC(=O)NC(Cl)CN + hydrogen chloride (Cl) → CCOC(=O)NCCN + chlorine (ClCl) | reverse of the chlorination of a saturated carbon | 141.2 | 136.8 |
| NCCNC(=O)OCCCl + hydrogen chloride (Cl) → CCOC(=O)NCCN + chlorine (ClCl) | reverse of the chlorination of a saturated carbon | 115.6 | 112.1 |
| ethanol (CCO) + NCCNC(=O)O → CCOC(=O)NCCN + water (O) | reverse of the hydrolysis of the C(=O)-O bond | -15.9 | -10.8 |
| CCOC(=O)O + NCCN → CCOC(=O)NCCN + water (O) | reverse of the hydrolysis of the C(=O)-N bond | -38.2 | -34.1 |
| CCNC(=O)OCC + methylamine (CN) → CCOC(=O)NCCN + methane (C) | reverse of the exchange of groups with methane | -24.1 | -15.7 |
| CCOC(=O)NCC=O + hydrogen ([H][H]) → CCOC(=O)NCCO | reverse of the loss of hydrogen from the alcohol | -77.1 | -38.6 |
| CC(Cl)OC(=O)NCCO + hydrogen chloride (Cl) → CCOC(=O)NCCO + chlorine (ClCl) | reverse of the chlorination of a saturated carbon | 129.7 | 128.8 |
| C=CNC(=O)OCC + water (O) → CCOC(=O)NCCO | reverse of the loss of water | -26.6 | 21.2 |
| ethanol (CCO) + CCOC(=O)NC → CCOC(=O)NCCO + methane (C) | reverse of the exchange of groups with methane | -25.5 | -11.6 |
| CCOC(=O)NCC(O)Cl + hydrogen chloride (Cl) → CCOC(=O)NCCO + chlorine (ClCl) | reverse of the chlorination of a saturated carbon | 148.1 | 142.9 |
| ethane (CC) + COC(=O)NCCO → CCOC(=O)NCCO + methane (C) | reverse of the exchange of groups with methane | -23.8 | -19.3 |
| CCOC(=O)O + ethanolamine (NCCO) → CCOC(=O)NCCO + water (O) | reverse of the hydrolysis of the C(=O)-N bond | -33.3 | -27.3 |
| ethanol (CCO) + O=C(O)NCCO → CCOC(=O)NCCO + water (O) | reverse of the hydrolysis of the C(=O)-O bond | -18.1 | -12.1 |
| ethanol (CCO) + O=C(O)NCCl → CCOC(=O)NCCl + water (O) | reverse of the hydrolysis of the C(=O)-O bond | -19.5 | -13.2 |
| CC(Cl)OC(=O)NCCl + hydrogen chloride (Cl) → CCOC(=O)NCCl + chlorine (ClCl) | reverse of the chlorination of a saturated carbon | 128.6 | 125.2 |
| CCOC(=O)O + NCCl → CCOC(=O)NCCl + water (O) | reverse of the hydrolysis of the C(=O)-N bond | -18.9 | -13.4 |
| O=C(NCCl)OCCCl + hydrogen chloride (Cl) → CCOC(=O)NCCl + chlorine (ClCl) | reverse of the chlorination of a saturated carbon | 107.9 | 105.0 |
| ethane (CC) + COC(=O)NCCl → CCOC(=O)NCCl + methane (C) | reverse of the exchange of groups with methane | -23.7 | -19.1 |
| CCOC(=O)NCO + hydrogen chloride (Cl) → CCOC(=O)NCCl + water (O) | reverse of the exchange of chlorine for hydroxyl | -5.4 | -8.5 |
| ethane (CC) + COC(=O)NCF → CCOC(=O)NCF + methane (C) | reverse of the exchange of groups with methane | -23.6 | -19.4 |
| CC(Cl)OC(=O)NCF + hydrogen chloride (Cl) → CCOC(=O)NCF + chlorine (ClCl) | reverse of the chlorination of a saturated carbon | 118.9 | 116.1 |
| O=C(NCF)OCCCl + hydrogen chloride (Cl) → CCOC(=O)NCF + chlorine (ClCl) | reverse of the chlorination of a saturated carbon | 109.1 | 105.6 |
| CCOC(=O)O + NCF → CCOC(=O)NCF + water (O) | reverse of the hydrolysis of the C(=O)-N bond | -17.5 | -12.8 |
| ethanol (CCO) + O=C(O)NCF → CCOC(=O)NCF + water (O) | reverse of the hydrolysis of the C(=O)-O bond | -19.0 | -13.4 |
| CCOC(=O)NCN(C)CCl + hydrogen chloride (Cl) → CCOC(=O)NCN(C)C + chlorine (ClCl) | reverse of the chlorination of a saturated carbon | 146.6 | 144.0 |
| ethane (CC) + COC(=O)NCN(C)C → CCOC(=O)NCN(C)C + methane (C) | reverse of the exchange of groups with methane | -25.6 | -20.3 |
| CCOC(=O)O + CN(C)CN → CCOC(=O)NCN(C)C + water (O) | reverse of the hydrolysis of the C(=O)-N bond | -35.7 | -29.4 |
| ethanol (CCO) + CN(C)CNC(=O)O → CCOC(=O)NCN(C)C + water (O) | reverse of the hydrolysis of the C(=O)-O bond | -19.2 | -12.0 |
| CC(Cl)OC(=O)NCN(C)C + hydrogen chloride (Cl) → CCOC(=O)NCN(C)C + chlorine (ClCl) | reverse of the chlorination of a saturated carbon | 130.5 | 126.7 |
| CC(=O)NCNC(=O)OCCCl + hydrogen chloride (Cl) → CCOC(=O)NCNC(C)=O + chlorine (ClCl) | reverse of the chlorination of a saturated carbon | 113.6 | 109.8 |
| ethane (CC) + COC(=O)NCNC(C)=O → CCOC(=O)NCNC(C)=O + methane (C) | reverse of the exchange of groups with methane | -23.6 | -18.4 |
| CC(=O)NCNC(=O)O + ethanol (CCO) → CCOC(=O)NCNC(C)=O + water (O) | reverse of the hydrolysis of the C(=O)-O bond | -17.8 | -10.6 |
| acetic acid (CC(=O)O) + CCOC(=O)NCN → CCOC(=O)NCNC(C)=O + water (O) | reverse of the hydrolysis of the C(=O)-N bond | -25.5 | -18.3 |
| CCOC(=O)NC(Cl)NC(C)=O + hydrogen chloride (Cl) → CCOC(=O)NCNC(C)=O + chlorine (ClCl) | reverse of the chlorination of a saturated carbon | 119.4 | 117.3 |
| CN(C)CNC(=O)O + OCBr → CN(C)CNC(=O)OCBr + water (O) | reverse of the hydrolysis of the C(=O)-O bond | -5.2 | 2.8 |
| CN(C)C(Cl)NC(=O)OCBr + hydrogen chloride (Cl) → CN(C)CNC(=O)OCBr + chlorine (ClCl) | reverse of the chlorination of a saturated carbon | 126.9 | 126.3 |
| CN(C)CNC(=O)OCN + hydrogen bromide (Br) → CN(C)CNC(=O)OCBr + ammonia (N) | reverse of the exchange of bromine for amino | 7.5 | 7.3 |
| CN(C)CN + O=C(O)OCBr → CN(C)CNC(=O)OCBr + water (O) | reverse of the hydrolysis of the C(=O)-N bond | -41.9 | -35.3 |
| CN(C)CNC(=O)OC(Cl)Br + hydrogen chloride (Cl) → CN(C)CNC(=O)OCBr + chlorine (ClCl) | reverse of the chlorination of a saturated carbon | 103.6 | 101.6 |
| CN(C)CNC(=O)OCCl + hydrogen bromide (Br) → CN(C)CNC(=O)OCBr + hydrogen chloride (Cl) | reverse of the exchange of bromine for chlorine | -6.4 | -5.7 |
| COC(=O)NCN(C)C + carbon dioxide (O=C=O) → CN(C)CNC(=O)OCC(=O)O | reverse of the loss of carbon dioxide | 24.5 | 76.5 |
| acetic acid (CC(=O)O) + COC(=O)NCN(C)C → CN(C)CNC(=O)OCC(=O)O + methane (C) | reverse of the exchange of groups with methane | -13.5 | 5.0 |
| CN(CCl)CNC(=O)OCC(=O)O + hydrogen chloride (Cl) → CN(C)CNC(=O)OCC(=O)O + chlorine (ClCl) | reverse of the chlorination of a saturated carbon | 133.7 | 136.1 |
| CNC(=O)COC(=O)NCN(C)C + water (O) → CN(C)CNC(=O)OCC(=O)O + methylamine (CN) | reverse of the condensation of the acid with methylamine | 28.8 | 31.0 |
| CCOC(=O)NCN(C)C + formic acid (O=CO) → CN(C)CNC(=O)OCC(=O)O + methane (C) | reverse of the exchange of groups with methane | -30.0 | -16.2 |
| CN(C)CNC(=O)O + O=C(O)CO → CN(C)CNC(=O)OCC(=O)O + water (O) | reverse of the hydrolysis of the C(=O)-O bond | -10.5 | 2.5 |
| COC(=O)COC(=O)NCN(C)C + water (O) → CN(C)CNC(=O)OCC(=O)O + methanol (CO) | reverse of the esterification with methanol | 17.0 | 15.7 |
| CN(C)CN + O=C(O)COC(=O)O → CN(C)CNC(=O)OCC(=O)O + water (O) | reverse of the hydrolysis of the C(=O)-N bond | -44.9 | -34.1 |